## Isomers, calculated (gas phase, 298.15 K, machine-learned potential, ±1.1 kJ/mol)

### C14H14F3N

isomer,enthalpy above the lowest of these (kJ/mol)
N#CC[C@H]1CC[C@@H](c2ccc(C(F)(F)F)cc2)C1,0.0
N#CC[C@H]1CC[C@H](c2ccc(C(F)(F)F)cc2)C1,1.3

### C9H16N2O3

isomer,enthalpy above the lowest of these (kJ/mol)
CC(C)(C/C=N/O)[C@H]1CC[C@@H]1[N+](=O)[O-],0.0
CC(C)(C/C=N\O)[C@H]1CC[C@@H]1[N+](=O)[O-],1.0
CC(C)(C/C=N/O)[C@H]1CC[C@H]1[N+](=O)[O-],11.8
CC(C)(C/C=N\O)[C@H]1CC[C@H]1[N+](=O)[O-],12.4